**Isomers of C6H13N2O2P (calculated, gas phase, 298.15 K, ±0.2 kcal/mol)**

isomer	enthalpy above the lowest of these (kcal/mol)
CC(=O)NC/C(=N\O)P(C)C	0.0
CC(=O)NC/C(=N/O)P(C)C	2.1